## Deprotonation enthalpies (computed, gas phase, 298.15 K, ±2 kJ/mol)

### CCNC(=O)CSC

ion formed       atom  deprotonation enthalpy (kJ/mol)
CC[N-]C(=O)CSC   N     1494
CCNC(=O)[CH-]SC  C     1519

### CCNC(=O)C[N+](=O)[O-]

ion formed                 atom  deprotonation enthalpy (kJ/mol)
CCNC(=O)[CH-][N+](=O)[O-]  C     1391
CC[N-]C(=O)C[N+](=O)[O-]   N     1448